Calculated reaction enthalpies from bond strengths (isolated molecules, 298.15 K, bond dissociation enthalpies in kcal/mol, machine-learned potential, ±0.5 kcal/mol)

CCC1CCCC1OC(C)=O + hydrogen ([H][H]) → ethane (CC) + acetoxycyclopentane (CC(=O)OC1CCCC1)
Broken: C-C in CCC1CCCC1OC(C)=O 87.2, H-H in hydrogen ([H][H]) 104.1
Formed: C-H in ethane (CC) 101.0, C-H in acetoxycyclopentane (CC(=O)OC1CCCC1) 97.8
ΔH = 191.3 - 198.8 = -7.5 kcal/mol

COP(=O)(O)OCN(C)C + water (O) → COP(=O)(O)OCO + dimethylamine (CNC)
Broken: C-N in COP(=O)(O)OCN(C)C 86.4, O-H in water (O) 118.6
Formed: C-O in COP(=O)(O)OCO 102.7, N-H in dimethylamine (CNC) 93.8
ΔH = 205.0 - 196.5 = 8.5 kcal/mol